Computed forces (±0.009 eV/Å), one bond to hydrogen stretched or pressed. Atoms in the order of the SMILES, hydrogens last

| molecule | bond | relaxed length (Å) | length (Å) | force on H, away from its neighbour (eV/Å) | energy above the relaxed shape (eV) |
| --- | --- | --- | --- | --- | --- |
| CSC[C@H](O)[C@@H](O)c1ccc(C)cc1 | C1–H17 | 1.087 | 1.304 | -3.941 | 0.527 |